Calculated electron affinities of radicals (isolated molecules, 298.15 K, from a machine-learned potential, ±0.5 kcal/mol):

| radical | anion | electron affinity (kcal/mol) |
| --- | --- | --- |
| NCOC(=O)NC[S] | NCOC(=O)NC[S-] | 57.8 |
| O=C(NCBr)OC[S] | O=C(NCBr)OC[S-] | 68.3 |
| NCOC(=O)[N]CS | NCOC(=O)[N-]CS | 70.4 |